Computed bond strengths (isolated molecules, 298.15 K, from a machine-learned potential, ±2 kJ/mol):

**CC(=O)OCCC(CC=O)Cc1ccccc1**

| bond | radicals formed | bond dissociation enthalpy (kJ/mol) |
| --- | --- | --- |
| C-C | CC(=O)OCC[CH]CC=O + benzyl radical, [CH2]c1ccccc1 | 323.5 |
| C-C | CC(=O)OCC[CH]Cc1ccccc1 + [CH2]C=O | 343.0 |
| C-C | [CH2]C(CCOC(C)=O)Cc1ccccc1 + formyl radical, [CH]=O | 351.1 |
| C-H | CC(=O)OCCC(C[C]=O)Cc1ccccc1 + hydrogen atom, [H] | 371.6 |
| C-O | CC([O])=O + [CH2]CC(CC=O)Cc1ccccc1 | 373.0 |
| C-H | CC(=O)OCCC([CH]c1ccccc1)CC=O + hydrogen atom, [H] | 374.4 |
| C-C | [CH2]COC(C)=O + O=CC[CH]Cc1ccccc1 | 374.9 |
| C-C | [CH2]OC(C)=O + [CH2]C(CC=O)Cc1ccccc1 | 377.4 |
| C-H | CC(=O)OCCC([CH]C=O)Cc1ccccc1 + hydrogen atom, [H] | 382.4 |
| C-C | methyl radical, [CH3] + O=[C]OCCC(CC=O)Cc1ccccc1 | 396.6 |
| C-H | CC(=O)OCC[C](CC=O)Cc1ccccc1 + hydrogen atom, [H] | 400.1 |
| C-H | CC(=O)O[CH]CC(CC=O)Cc1ccccc1 + hydrogen atom, [H] | 411.3 |
| C-H | [CH2]C(=O)OCCC(CC=O)Cc1ccccc1 + hydrogen atom, [H] | 412.3 |
| C-H | CC(=O)OC[CH]C(CC=O)Cc1ccccc1 + hydrogen atom, [H] | 414.7 |
| C-O | acetyl radical, C[C]=O + [O]CCC(CC=O)Cc1ccccc1 | 420.8 |
| C-C | [CH2]C(CC=O)CCOC(C)=O + phenyl radical, [c]1ccccc1 | 436.1 |
| C-H | CC(=O)OCCC(CC=O)Cc1c[c]ccc1 + hydrogen atom, [H] | 470.3 |
| C-H | CC(=O)OCCC(CC=O)Cc1cc[c]cc1 + hydrogen atom, [H] | 472.1 |
| C-H | CC(=O)OCCC(CC=O)Cc1[c]cccc1 + hydrogen atom, [H] | 474.3 |

**C=CS(=O)(=O)CCOC**

| bond | radicals formed | bond dissociation enthalpy (kJ/mol) |
| --- | --- | --- |
| C-S | C=C[S](=O)=O + [CH2]COC | 306.2 |
| C-S | vinyl radical, [CH]=C + COCC[S](=O)=O | 334.6 |
| C-O | C=CS(=O)(=O)CC[O] + methyl radical, [CH3] | 356.7 |
| C-O | [CH2]CS(=O)(=O)C=C + methoxy radical, C[O] | 358.8 |
| C-C | [CH2]S(=O)(=O)C=C + [CH2]OC | 377.4 |
| C-H | C=CS(=O)(=O)C[CH]OC + hydrogen atom, [H] | 393.3 |
| C-H | [CH2]OCCS(=O)(=O)C=C + hydrogen atom, [H] | 406.3 |
| C-H | C=CS(=O)(=O)[CH]COC + hydrogen atom, [H] | 428.4 |
| C-H | [CH]=CS(=O)(=O)CCOC + hydrogen atom, [H] | 470.4 |
| C-H | C=[C]S(=O)(=O)CCOC + hydrogen atom, [H] | 470.5 |